Tautomers, computed (isolated molecules, 298.15 K, machine-learned potential, ±1 kJ/mol):

tautomer A: tautomer B | ΔH (A to B) (kJ/mol) | ΔG (A to B) (kJ/mol) | B at equilibrium (%)
- OC=C(F)F: O=CC(F)F | -51 | -53 | >99